**Conformers (calculated, isolated molecules, atoms numbered as in the SMILES, hydrogens last, from a machine-learned potential, ±0.4 kJ/mol)**

c1cncc(Oc2cnccn2)c1:

conformer	shape	energy above the lowest (kJ/mol)
1	C4-C5-O6-C7 124°; C5-O6-C7-C8 172°	0.0
2	C4-C5-O6-C7 -69°; C5-O6-C7-C8 177°	0.2
3	C4-C5-O6-C7 121°; C5-O6-C7-C8 -19°	9.3

C=C/C=C(/F)C(=O)N(C)C:

conformer	shape	energy above the lowest (kJ/mol)
1	C1-C2-C3-C4 178°; C3-C4-C6-O7 39°; C4-C6-N8-C9 18°	0.0
2	C1-C2-C3-C4 177°; C3-C4-C6-O7 118°; C4-C6-N8-C9 176°	6.9

C=C/C=C(\F)C(=O)N(C)C:

conformer	shape	energy above the lowest (kJ/mol)
1	C1-C2-C3-C4 -180°; C3-C4-C6-O7 27°; C4-C6-N8-C9 22°	0.0
2	C1-C2-C3-C4 -179°; C3-C4-C6-O7 -132°; C4-C6-N8-C9 29°	9.0
3	C1-C2-C3-C4 -4°; C3-C4-C6-O7 -29°; C4-C6-N8-C9 -23°	11.2
4	C1-C2-C3-C4 2°; C3-C4-C6-O7 -131°; C4-C6-N8-C9 27°	20.1

CS[C@@H]1C[C@@H](Cl)CC[C@H]1C1CC1:

conformer	shape	energy above the lowest (kJ/mol)
1	C1-S2-C3-C4 -61°; C8-C9-C10-C11 -145°; S2 on C3 equatorial; Cl6 on C5 axial; C10 on C9 equatorial	0.0
2	C1-S2-C3-C4 -74°; C8-C9-C10-C11 -20°; S2 on C3 equatorial; Cl6 on C5 axial; C10 on C9 equatorial	5.9
3	C1-S2-C3-C4 -74°; C8-C9-C10-C11 63°; S2 on C3 equatorial; Cl6 on C5 axial; C10 on C9 equatorial	17.1
4	C1-S2-C3-C4 -72°; C8-C9-C10-C11 -81°	21.6
5	C1-S2-C3-C4 -75°; C8-C9-C10-C11 -151°	21.9

CS[C@@H]1C[C@H](Cl)CC[C@H]1C1CC1:

conformer	shape	energy above the lowest (kJ/mol)
1	C1-S2-C3-C4 -58°; C8-C9-C10-C11 -74°; S2 on C3 equatorial; Cl6 on C5 equatorial; C10 on C9 equatorial	0.0
2	C1-S2-C3-C4 61°; C8-C9-C10-C11 -73°; S2 on C3 equatorial; Cl6 on C5 equatorial; C10 on C9 equatorial	2.5
3	C1-S2-C3-C4 69°; C8-C9-C10-C11 50°; S2 on C3 equatorial; Cl6 on C5 equatorial; C10 on C9 equatorial	6.2
4	C1-S2-C3-C4 -141°; C8-C9-C10-C11 49°; S2 on C3 equatorial; Cl6 on C5 equatorial; C10 on C9 equatorial	7.3

C=C[C@@H](CO)N/C=C/CCO:

conformer	shape	energy above the lowest (kJ/mol)
1	C1-C2-C3-C4 100°; C2-C3-C4-O5 176°; C3-C4-O5-H18 -175°; C2-C3-N6-C7 77°; C3-N6-C7-C8 -13°	0.0
2	C1-C2-C3-C4 3°; C2-C3-C4-O5 -178°; C3-C4-O5-H18 -44°; C2-C3-N6-C7 77°; C3-N6-C7-C8 -141°	3.5
3	C1-C2-C3-C4 114°; C2-C3-C4-O5 175°; C3-C4-O5-H18 -56°; C2-C3-N6-C7 134°; C3-N6-C7-C8 25°	4.5
4	C1-C2-C3-C4 -121°; C2-C3-C4-O5 -174°; C3-C4-O5-H18 -44°; C2-C3-N6-C7 75°; C3-N6-C7-C8 -145°	5.7
5	C1-C2-C3-C4 127°; C2-C3-C4-O5 64°; C3-C4-O5-H18 51°; C2-C3-N6-C7 153°; C3-N6-C7-C8 15°	8.7